Computed enthalpies of isomers of C9H10N2O2S (isolated molecules, 298.15 K, machine-learned potential, ±1 kJ/mol)

isomer,enthalpy above the lowest of these (kJ/mol)
CC(=O)[C@@H]1Cc2nnsc2C[C@H]1C=O,0
CC(=O)[C@@H]1Cc2nnsc2C[C@@H]1C=O,1